Calculated geometry (gas phase, Å, at the energy minimum)

24
C5H14O3SSi
H -2.6502 2.1116 0.7010
H 2.8412 -0.0527 -1.6467
O 1.4646 0.7774 1.4652
Si -0.5518 0.9626 -1.0801
C -2.8767 1.0800 0.4314
C 2.1122 0.4867 -1.0428
C -1.9628 -1.2209 -0.0325
C 2.3660 -1.5710 0.8284
H -3.4619 1.0938 -0.4905
H -1.3094 0.9134 -2.3485
H -0.1371 2.3522 -0.7958
H 2.2666 1.5639 -1.1572
H 3.1301 -2.0439 0.2183
H -2.5646 -1.6449 0.7730
H -3.5129 0.6641 1.2139
H 2.5235 -1.7950 1.8806
H -1.0751 -1.8431 -0.1506
H -1.0278 0.2841 1.1919
H 1.3671 -1.8652 0.5192
O 3.8767 0.5610 0.8763
S 2.5089 0.1810 0.6795
O 0.8263 0.0668 -1.3487
H -2.5445 -1.2993 -0.9532
C -1.6083 0.2373 0.2678
SMILES: CC(C)[SiH2]OCS(C)(=O)=O

23
C5H14O2SSi
H 0.9974 -1.6993 2.4716
O -0.3168 -1.3558 0.9126
H 0.4830 1.3491 -0.5552
Si -0.7348 0.2299 1.2054
H -1.0559 -0.2368 -1.7525
H 2.5393 -1.7929 -1.7822
H 0.8208 -1.6837 -1.2979
O 2.2745 -0.0375 0.4723
H -2.0922 2.7367 0.3731
H -2.1691 0.1793 1.5711
H 1.7397 -3.2074 -1.0454
H -2.4426 0.7140 -1.2294
C -1.3791 0.7663 -1.4717
C 1.7895 -2.1198 -1.0670
H -0.4540 3.1679 0.8700
H -1.2727 1.4094 -2.3472
C -1.0449 2.7346 0.0628
C 0.7992 -1.9869 1.4359
H -0.9602 3.3945 -0.8020
H 0.6889 -3.0705 1.3686
S 2.3192 -1.5230 0.5386
C -0.5764 1.3207 -0.2936
H 0.0472 0.7114 2.3619
SMILES: CC(C)[SiH2]OC[S@@](C)=O

28
C10H15ClOSi
C 1.5945 2.3227 0.4788
C -0.4033 2.0569 1.8189
H -0.6861 1.4527 -2.6862
H -1.6483 -1.2108 1.1124
H -1.0727 -2.5352 -2.1507
H -0.8807 2.0858 2.7870
C -1.2657 1.2453 -1.7829
C -0.4949 1.6942 -0.5724
H 1.3577 1.9581 -1.6183
H -1.4121 -2.9129 0.7193
O -1.5850 -0.1387 -1.7199
Si -0.4268 -1.3085 -1.6441
C 0.8613 1.9938 -0.6574
C 1.2724 -2.7529 0.0140
H -0.5078 -2.1840 2.0439
C 0.2246 -1.6375 0.0756
H 0.6982 -0.9218 -2.5327
C -1.1190 1.7370 0.6748
H 1.6688 -2.9631 1.0087
H 0.7098 -0.7236 0.4328
C -0.9026 -2.0027 1.0424
C 0.9532 2.3441 1.7083
Cl 1.8548 2.7373 3.1321
H 2.1117 -2.4900 -0.6308
H 0.8358 -3.6794 -0.3655
H -2.2126 1.7786 -1.8551
H -2.1728 1.5026 0.7507
H 2.6477 2.5520 0.4162
SMILES: CC(C)[SiH2]OCc1ccc(Cl)cc1

30
C10H17NOSi
H -0.4272 1.0335 4.1570
C 2.4313 0.4327 -0.6274
H 1.5570 3.0093 -1.0270
C -1.0087 -1.5064 0.2150
H -0.6387 -3.3530 -0.8121
H 2.3803 -0.5517 -0.1626
H -2.7631 -0.4623 -0.4367
H -0.9963 0.1849 -2.7912
C -0.1521 -0.8172 2.3732
C -2.0304 -0.5711 0.3530
N -1.2913 0.8910 3.6623
H -1.7991 1.7516 3.5481
C -0.0756 -1.6193 1.2464
H 2.8359 1.1323 0.1068
H 1.2471 -0.3421 -3.5391
H -1.7815 -2.2731 -1.6203
O 0.2281 -1.8502 -1.8493
H 0.7290 -2.3384 1.1577
C -2.1195 0.2373 1.4795
H 1.8065 2.2935 -2.6140
H 0.3765 0.9364 -0.2662
C 1.1483 2.2932 -1.7423
C 1.0603 0.8971 -1.1200
H 3.1431 0.3754 -1.4538
H 0.1722 2.6609 -2.0610
Si 0.3447 -0.2946 -2.3705
H 0.5778 -0.9220 3.1657
H -2.9238 0.9560 1.5696
C -1.1766 0.1268 2.5019
C -0.8543 -2.3104 -1.0425
SMILES: CC(C)[SiH2]OCc1ccc(N)cc1